Isomers of C8H9O4P, calculated (gas phase, 298.15 K, from a machine-learned potential, ±0.02 eV)

isomer: enthalpy above the lowest of these (eV)
- O=P(O)(O)O/C=C\c1ccccc1: 0.043
- C=Cc1cccc(OP(=O)(O)O)c1: 0.000